# Bond dissociation enthalpies (computed, gas phase, 298.15 K, machine-learned potential, ±0.02 eV)

## COC(=O)C1CC(C=O)C(=O)O1

bond: radicals formed; bond dissociation enthalpy (eV)
C-O: C[O] + O=[C]C1CC(C=O)C(=O)O1; 4.408
C-H: COC(=O)C1[CH]C(C=O)C(=O)O1 + [H]; 4.374
C-H: [CH2]OC(=O)C1CC(C=O)C(=O)O1 + [H]; 4.349
C-H: COC(=O)C1CC([C]=O)C(=O)O1 + [H]; 4.000
C-O: [CH3] + [O]C(=O)C1CC(C=O)C(=O)O1; 3.932
C-H: COC(=O)[C]1CC(C=O)C(=O)O1 + [H]; 3.918
C-C: CO[C]=O + O=CC1C[CH]OC1=O; 3.887
C-H: COC(=O)C1C[C](C=O)C(=O)O1 + [H]; 3.870
C-C: COC(=O)C1C[CH]C(=O)O1 + [CH]=O; 3.394

## COC(=O)C1CC(C=O)OC1=O

C-O: C[O] + O=[C]C1CC(C=O)OC1=O; 4.444
C-H: [CH2]OC(=O)C1CC(C=O)OC1=O + [H]; 4.365
C-H: COC(=O)C1[CH]C(C=O)OC1=O + [H]; 4.324
C-H: COC(=O)[C]1CC(C=O)OC1=O + [H]; 4.060
C-O: [CH3] + [O]C(=O)C1CC(C=O)OC1=O; 3.952
C-H: COC(=O)C1CC([C]=O)OC1=O + [H]; 3.939
C-C: CO[C]=O + O=CC1C[CH]C(=O)O1; 3.740
C-H: COC(=O)C1C[C](C=O)OC1=O + [H]; 3.669
C-C: COC(=O)C1C[CH]OC1=O + [CH]=O; 3.463

## COC(=O)C1CC(CN)C(=O)O1

N-H: COC(=O)C1CC(C[NH])C(=O)O1 + [H]; 4.382
C-H: COC(=O)C1[CH]C(CN)C(=O)O1 + [H]; 4.380
C-O: C[O] + NCC1CC([C]=O)OC1=O; 4.370
C-H: [CH2]OC(=O)C1CC(CN)C(=O)O1 + [H]; 4.330
C-H: COC(=O)C1C[C](CN)C(=O)O1 + [H]; 4.096
C-H: COC(=O)C1CC([CH]N)C(=O)O1 + [H]; 3.993
C-O: [CH3] + NCC1CC(C([O])=O)OC1=O; 3.899
C-C: CO[C]=O + NCC1C[CH]OC1=O; 3.875
C-H: COC(=O)[C]1CC(CN)C(=O)O1 + [H]; 3.874
C-N: [CH2]C1CC(C(=O)OC)OC1=O + [NH2]; 3.825
C-C: COC(=O)C1C[CH]C(=O)O1 + [CH2]N; 3.487

## COC(=O)C1CC(CN)OC1=O

C-O: C[O] + NCC1CC([C]=O)C(=O)O1; 4.404
N-H: COC(=O)C1CC(C[NH])OC1=O + [H]; 4.399
C-H: COC(=O)C1[CH]C(CN)OC1=O + [H]; 4.392
C-H: [CH2]OC(=O)C1CC(CN)OC1=O + [H]; 4.334
C-H: COC(=O)C1C[C](CN)OC1=O + [H]; 4.272
C-H: COC(=O)[C]1CC(CN)OC1=O + [H]; 4.037
C-H: COC(=O)C1CC([CH]N)OC1=O + [H]; 4.005
C-O: [CH3] + NCC1CC(C([O])=O)C(=O)O1; 3.886
C-N: [CH2]C1CC(C(=O)OC)C(=O)O1 + [NH2]; 3.823
C-C: CO[C]=O + NCC1C[CH]C(=O)O1; 3.730
C-C: COC(=O)C1C[CH]OC1=O + [CH2]N; 3.642

## COC(=O)C1CC(Cc2ccccc2)C(=O)O1

C-H: COC(=O)C1CC(Cc2cc[c]cc2)C(=O)O1 + [H]; 4.910
C-H: COC(=O)C1CC(Cc2c[c]ccc2)C(=O)O1 + [H]; 4.893
C-H: COC(=O)C1CC(Cc2[c]cccc2)C(=O)O1 + [H]; 4.887
C-C: [CH2]C1CC(C(=O)OC)OC1=O + [c]1ccccc1; 4.525
C-O: C[O] + O=[C]C1CC(Cc2ccccc2)C(=O)O1; 4.366
C-H: [CH2]OC(=O)C1CC(Cc2ccccc2)C(=O)O1 + [H]; 4.348
C-H: COC(=O)C1[CH]C(Cc2ccccc2)C(=O)O1 + [H]; 4.261
C-H: COC(=O)C1C[C](Cc2ccccc2)C(=O)O1 + [H]; 3.954
C-H: COC(=O)C1CC([CH]c2ccccc2)C(=O)O1 + [H]; 3.896
C-O: [CH3] + [O]C(=O)C1CC(Cc2ccccc2)C(=O)O1; 3.882
C-C: CO[C]=O + O=C1O[CH]CC1Cc1ccccc1; 3.872
C-H: COC(=O)[C]1CC(Cc2ccccc2)C(=O)O1 + [H]; 3.847
C-C: COC(=O)C1C[CH]C(=O)O1 + [CH2]c1ccccc1; 3.235

## COC(=O)C1CC(F)OC1=O

C-F: COC(=O)C1C[CH]OC1=O + [F]; 5.119
C-H: COC(=O)C1[CH]C(F)OC1=O + [H]; 4.465
C-O: C[O] + O=[C]C1CC(F)OC1=O; 4.453
C-H: COC(=O)C1C[C](F)OC1=O + [H]; 4.452
C-H: [CH2]OC(=O)C1CC(F)OC1=O + [H]; 4.347
C-H: COC(=O)[C]1CC(F)OC1=O + [H]; 4.055
C-O: [CH3] + [O]C(=O)C1CC(F)OC1=O; 3.932
C-C: CO[C]=O + O=C1[CH]CC(F)O1; 3.759

## COC(=O)C1CC(N)C(=O)O1

C-O: C[O] + NC1CC([C]=O)OC1=O; 4.385
N-H: COC(=O)C1CC([NH])C(=O)O1 + [H]; 4.362
C-H: COC(=O)C1[CH]C(N)C(=O)O1 + [H]; 4.353
C-H: [CH2]OC(=O)C1CC(N)C(=O)O1 + [H]; 4.340
C-O: [CH3] + NC1CC(C([O])=O)OC1=O; 3.902
C-H: COC(=O)[C]1CC(N)C(=O)O1 + [H]; 3.888
C-C: CO[C]=O + NC1C[CH]OC1=O; 3.866
C-N: COC(=O)C1C[CH]C(=O)O1 + [NH2]; 3.569
C-H: COC(=O)C1C[C](N)C(=O)O1 + [H]; 3.552

## COC(=O)C1CC(NC(C)=O)OC1=O

N-H: COC(=O)C1CC([N]C(C)=O)OC1=O + [H]; 4.787
C-O: C[O] + CC(=O)NC1CC([C]=O)C(=O)O1; 4.501
C-H: COC(=O)C1[CH]C(NC(C)=O)OC1=O + [H]; 4.381
C-H: [CH2]OC(=O)C1CC(NC(C)=O)OC1=O + [H]; 4.360
C-N: COC(=O)C1C[CH]OC1=O + CC([NH])=O; 4.332
C-H: [CH2]C(=O)NC1CC(C(=O)OC)C(=O)O1 + [H]; 4.271
C-H: COC(=O)C1C[C](NC(C)=O)OC1=O + [H]; 4.270
C-N: COC(=O)C1CC([NH])OC1=O + C[C]=O; 4.263
C-H: COC(=O)[C]1CC(NC(C)=O)OC1=O + [H]; 4.165
C-O: [CH3] + CC(=O)NC1CC(C([O])=O)C(=O)O1; 3.970
C-C: COC(=O)C1CC(N[C]=O)OC1=O + [CH3]; 3.884
C-C: CO[C]=O + CC(=O)NC1C[CH]C(=O)O1; 3.862